# Effects of one substituent (computed, gas phase, 298.15 K, ±2 kJ/mol)

## Bond dissociation enthalpy

substituent: molecule, product, bond dissociation enthalpy (kJ/mol)
ethynyl: C#CCC(N)CC(=O)O, C#CCC([NH])CC(=O)O + [H], 424.2
hydroxy: NC(CO)CC(=O)O, [NH]C(CO)CC(=O)O + [H], 424.8
carboxy: NC(CC(=O)O)CC(=O)O, [NH]C(CC(=O)O)CC(=O)O + [H], 425.5
carbamoyl: NC(=O)CC(N)CC(=O)O, [NH]C(CC(N)=O)CC(=O)O + [H], 425.8
methoxycarbonyl: COC(=O)CC(N)CC(=O)O, COC(=O)CC([NH])CC(=O)O + [H], 425.8
hydroxymethyl: NC(CCO)CC(=O)O, [NH]C(CCO)CC(=O)O + [H], 428.1
mercapto: NC(CS)CC(=O)O, [NH]C(CS)CC(=O)O + [H], 428.2
acetyl: CC(=O)CC(N)CC(=O)O, CC(=O)CC([NH])CC(=O)O + [H], 428.6
formyl: NC(CC=O)CC(=O)O, [NH]C(CC=O)CC(=O)O + [H], 429.1
trifluoromethyl: NC(CC(=O)O)CC(F)(F)F, [NH]C(CC(=O)O)CC(F)(F)F + [H], 430.3
acetoxy: CC(=O)OCC(N)CC(=O)O, CC(=O)OCC([NH])CC(=O)O + [H], 430.6
acetamido: CC(=O)NCC(N)CC(=O)O, CC(=O)NCC([NH])CC(=O)O + [H], 432.9

methoxycarbonyl: COC(=O)CNC(=O)NCc1ccccc1, COC(=O)[CH]NC(=O)NCc1ccccc1 + [H], 348.1
phenyl: O=C(NCc1ccccc1)NCc1ccccc1, O=C(N[CH]c1ccccc1)NCc1ccccc1 + [H], 352.1
carbamoyl: NC(=O)CNC(=O)NCc1ccccc1, NC(=O)[CH]NC(=O)NCc1ccccc1 + [H], 353.1
mercapto: O=C(NCS)NCc1ccccc1, O=C(N[CH]S)NCc1ccccc1 + [H], 385.6
cyclopropyl: O=C(NCc1ccccc1)NCC1CC1, O=C(N[CH]C1CC1)NCc1ccccc1 + [H], 388.8
methylsulfonyl: CS(=O)(=O)CNC(=O)NCc1ccccc1, CS(=O)(=O)[CH]NC(=O)NCc1ccccc1 + [H], 390.9
hydroxymethyl: O=C(NCCO)NCc1ccccc1, O=C(N[CH]CO)NCc1ccccc1 + [H], 394.3
isopropyl: CC(C)CNC(=O)NCc1ccccc1, CC(C)[CH]NC(=O)NCc1ccccc1 + [H], 396.8
methoxy: COCNC(=O)NCc1ccccc1, CO[CH]NC(=O)NCc1ccccc1 + [H], 398.0
bromo: O=C(NCBr)NCc1ccccc1, O=C(N[CH]Br)NCc1ccccc1 + [H], 404.5
hydroxy: O=C(NCO)NCc1ccccc1, O=C(N[CH]O)NCc1ccccc1 + [H], 409.7
fluoro: O=C(NCF)NCc1ccccc1, O=C(N[CH]F)NCc1ccccc1 + [H], 413.2

## Proton affinity

substituent: molecule, product, proton affinity (kJ/mol)
cyano: N#Cc1nccc(CN)n1, N#Cc1nccc(CN)[nH+]1, 888.9
bromo: NCc1ccnc(Br)n1, NCc1ccnc(Br)[nH+]1, 924.6
carboxy: NCc1ccnc(C(=O)O)n1, NCc1ccnc(C(=O)O)[nH+]1, 932.2
H: NCc1ccncn1, NCc1ccnc[nH+]1, 939.9
mercapto: NCc1ccnc(S)n1, NCc1ccnc(S)[nH+]1, 941.7
hydroxy: NCc1ccnc(O)n1, NCc1ccnc(O)[nH+]1, 946.7
acetoxy: CC(=O)Oc1nccc(CN)n1, CC(=O)Oc1nccc(CN)[nH+]1, 951.2
methoxycarbonyl: COC(=O)c1nccc(CN)n1, COC(=O)c1nccc(CN)[nH+]1, 957.6
vinyl: C=Cc1nccc(CN)n1, C=Cc1nccc(CN)[nH+]1, 960.5
carbamoyl: NCc1ccnc(C(N)=O)n1, NCc1ccnc(C(N)=O)[nH+]1, 962.2
isopropyl: CC(C)c1nccc(CN)n1, CC(C)c1nccc(CN)[nH+]1, 968.0
benzyl: NCc1ccnc(Cc2ccccc2)n1, NCc1ccnc(Cc2ccccc2)[nH+]1, 977.3